Calculated electron affinities of radicals (gas phase, 298.15 K, machine-learned potential, ±0.4 kcal/mol)

radical: anion; electron affinity (kcal/mol)
[NH]CC1CCCCS1: [NH-]CC1CCCCS1; 23.0
N#Cc1cnccc1[S]: N#Cc1cnccc1[S-]; 79.6
CP(C)[CH]C(=O)Br: CP(C)[CH-]C(=O)Br; 67.0
[CH2]C(=O)C(O)Cl: [CH2-]C(=O)C(O)Cl; 62.0
CC(=O)[C](O)Cl: CC(=O)[C-](O)Cl; 37.6
[NH]C=NN: [NH-]C=NN; 29.3
[NH]N=CN: [NH-]N=CN; 19.1